Calculated enthalpies of isomers (isolated molecules, 298.15 K, from a machine-learned potential, ±3 kJ/mol)

**C12H18N6**

isomer: relative enthalpy (kJ/mol)
C[C@H](c1ncnc(CN)n1)c1[nH]ccc1N(C)C: 0.0
CN(C)[C@H]1CCCNc2ncc3nn[nH]c3c2C1: 77.6
C(#Cn1cnnn1)[C@H]1CCN[C@H]2CCNC[C@@H]2C1: 318.8

**C12H14N4OS**

O=C(N[C@H]1NCCCS1)n1cc2ccccc2n1: 0.0
Oc1cccc(CN[C@H]2CCc3nnsc3N2)c1: 80.8
Cc1ccc(/C=C\NCOc2nnsn2)c(C)c1: 120.3
C=CC[C@](C)(N)[C@H](C=C)C(=O)c1nnsc1C#N: 252.1